# Calculated enthalpies of isomers (isolated molecules, 298.15 K)

## C12H17N3 (±3 kJ/mol)

isomer: enthalpy above the lowest of these (kJ/mol)
C(=N\c1ccncn1)/C1CCCCCC1: 0.0
C(=N\[C@H]1CCNCCN1)/c1ccccc1: 41.3
C(=C\[C@H]1CCNCNC1)/c1ccccn1: 59.3
c1ccc(/N=N/[C@H]2CCCCCN2)cc1: 98.9

## C8H7F3O3 (±1 kJ/mol)

CC#C[C@H](O)/C=C/C(=O)OC(F)(F)F: 0.0
CC#C[C@H](O)/C=C\C(=O)OC(F)(F)F: 9.2

## C12H14OS (±3 kJ/mol)

O=C1CC[C@H](c2ccccc2)C[C@@H]1S: 0.0
O=C1CC[C@H](S)C[C@@H]1c1ccccc1: 2.5
CSC/C=C/c1cccc(C(C)=O)c1: 56.4
CSc1cccc(/C=C/CC(C)=O)c1: 67.1
CSCC(=O)c1cccc(C2CC2)c1: 102.4
CSc1cccc(C(=O)CC2CC2)c1: 106.4
O=C1[C@@H](C2CC2)CC[C@H]1c1cccs1: 119.5
C=C(C)c1cccc(/C=C/[S@](C)=O)c1: 174.2

## C11H13N5O4S (±4 kJ/mol)

COC(=O)c1nnc(NS(=O)(=O)CCc2cccnc2)[nH]1: 0.0
CC(=O)c1cccc(S(=O)(=O)Nc2nnn(CO)n2)c1C: 118.9
CS[C@H]1CCC[C@@H]([N+](=O)[O-])[C@H]1OC(=O)n1cnc(C#N)n1: 228.5
Cc1ccc(S(=O)(=O)Nc2n[nH]cc2[N+](=O)[O-])cc1CN: 285.1
CNc1cc(Cn2cncn2)c([N+](=O)[O-])c(S(C)(=O)=O)c1: 304.0